Calculated bond dissociation enthalpies of C=CCC(O)CCl (isolated molecules, 298.15 K, from a machine-learned potential, ±1.8 kJ/mol)

| bond | radicals formed | bond dissociation enthalpy (kJ/mol) |
| --- | --- | --- |
| C-C | [CH2]C=C + O[CH]CCl | 300 |
| C-C | C=CC[CH]O + [CH2]Cl | 359 |
| C-Cl | [CH2]C(O)CC=C + [Cl] | 359 |
| C-H | C=C[CH]C(O)CCl + [H] | 362 |
| C-H | C=CC[C](O)CCl + [H] | 385 |
| C-O | C=CC[CH]CCl + [OH] | 400 |
| C-H | C=CCC(O)[CH]Cl + [H] | 415 |
| C-C | [CH]=C + [CH2]C(O)CCl | 424 |
| O-H | C=CCC([O])CCl + [H] | 451 |
| C-H | C=[C]CC(O)CCl + [H] | 452 |
| C-H | [CH]=CCC(O)CCl + [H] | 465 |